Computed acidities (gas phase, 298.15 K, from a machine-learned potential, ±0.5 kcal/mol)

**CC(C)C1CCC(O)C1**

{"ion_formed": "CC(C)C1CCC([O-])C1", "atom": "O", "deprotonation_enthalpy_kcal_per_mol": 373.9}

**CC1CCC(CO)C1**

{"ion_formed": "CC1CCC(C[O-])C1", "atom": "O", "deprotonation_enthalpy_kcal_per_mol": 373.6}